Isomers, calculated (isolated molecules, 298.15 K, from a machine-learned potential, ±1.5 kJ/mol)

C11H16N2O4

isomer	relative enthalpy (kJ/mol)
CC(C)(C)[C@@]1(O)CC[C@H]1OC(=O)c1ncno1	4.5
CC(C)(C)[C@@]1(O)CC[C@@H]1OC(=O)c1ncno1	0.0

C5H9NO4

isomer	relative enthalpy (kJ/mol)
COCOC(=O)NCC=O	128.6
O=CCOC(=O)NCCO	107.1
CC(=O)COC(=O)NCO	58.6
CCNC(=O)OCC(=O)O	0.0